## Electron affinities of radicals (computed, isolated molecules, 298.15 K, machine-learned potential, ±2 kJ/mol)

radical	anion	electron affinity (kJ/mol)
CCc1nccc([NH])n1	CCc1nccc([NH-])n1	252.8
[CH2]S(=O)(=O)c1ccnc(CC)n1	[CH2-]S(=O)(=O)c1ccnc(CC)n1	256.0
CN(C)c1ccnc(C([NH])=O)n1	CN(C)c1ccnc(C([NH-])=O)n1	272.0
CCc1nccc([O])n1	CCc1nccc([O-])n1	326.4